Conformers of CS(=O)(=O)[C@H]1CCc2nonc2C1, computed (gas phase, atoms numbered as in the SMILES, hydrogens last, machine-learned potential, ±0.4 kJ/mol)

conformer,shape,ΔE (kJ/mol)
1,C1-S2-C5-C6 177°,0.0
2,C1-S2-C5-C6 67°,2.1
3,C1-S2-C5-C6 -59°,3.0
4,C1-S2-C5-C6 162°,3.6
5,C1-S2-C5-C6 -85°,6.4